# Enthalpies of homolysis of CSN1CCC(F)C1 (computed, isolated molecules, 298.15 K, machine-learned potential, ±1.9 kJ/mol)

{"bond": "C-S", "radicals_formed": "[CH3] (methyl radical) + FC1CCN([S])C1", "enthalpy_of_homolysis_kj_per_mol": 237.8}
{"bond": "N-S", "radicals_formed": "C[S] + FC1CC[N]C1", "enthalpy_of_homolysis_kj_per_mol": 246.9}
{"bond": "C-F", "radicals_formed": "CSN1C[CH]CC1 + [F] (fluorine atom)", "enthalpy_of_homolysis_kj_per_mol": 473.0}
{"bond": "C-H", "radicals_formed": "[CH2]SN1CCC(F)C1 + [H] (hydrogen atom)", "enthalpy_of_homolysis_kj_per_mol": 393.6}
{"bond": "C-H", "radicals_formed": "CSN1[CH]CC(F)C1 + [H] (hydrogen atom)", "enthalpy_of_homolysis_kj_per_mol": 384.4}
{"bond": "C-H", "radicals_formed": "CSN1C[CH]C(F)C1 + [H] (hydrogen atom)", "enthalpy_of_homolysis_kj_per_mol": 422.0}
{"bond": "C-H", "radicals_formed": "CSN1CC[C](F)C1 + [H] (hydrogen atom)", "enthalpy_of_homolysis_kj_per_mol": 419.8}
{"bond": "C-H", "radicals_formed": "CSN1[CH]C(F)CC1 + [H] (hydrogen atom)", "enthalpy_of_homolysis_kj_per_mol": 371.8}